**Proton affinities (calculated, isolated molecules, 298.15 K, from a machine-learned potential, ±0.5 kcal/mol)**

CN(C)CC(O)C1CC1

ion formed: atom; proton affinity (kcal/mol)
- C[NH+](C)CC(O)C1CC1: N; 234.7

O=C(O)Nc1ccc(F)cc1

- OC(=[OH+])Nc1ccc(F)cc1: O; 201.7

CSC=CCS

- CSC=CC[SH2+]: S; 198.6
- C[SH+]C=CCS: S; 198.3

CC(=O)N1CCC(Cl)C1

- CC(=[OH+])N1CCC(Cl)C1: O; 218.6

C=CC(=O)CCOC

- C=CC(=[OH+])CCOC: O; 213.4

O=C(Cc1ccccc1)Nc1cccc(Br)c1

- [OH+]=C(Cc1ccccc1)Nc1cccc(Br)c1: O; 213.6

CC(C)CNS(=O)(=O)c1cccc(CN)c1

- CC(C)CNS(=O)(=O)c1cccc(C[NH3+])c1: N; 217.8
- CC(C)CNS(=O)(=[OH+])c1cccc(CN)c1: O; 204.2

CC1CCN(CO)CC1

- CC1CC[NH+](CO)CC1: N; 229.1